**Bonds broken and formed, calculated (gas phase, 298.15 K, bond dissociation enthalpies in kJ/mol, machine-learned potential, ±2 kJ/mol)**

CC(=O)OCC(=O)CC(O)[SiH3] + ammonia, N -> CC(=O)ON + CC(=O)CC(O)[SiH3]
Broken: O-C in CC(=O)OCC(=O)CC(O)[SiH3] 342, N-H in ammonia, N 449
Formed: O-N in CC(=O)ON 238, C-H in CC(=O)CC(O)[SiH3] 403
ΔH = 791 - 641 = 150 kJ/mol

NC(=O)CNC(=O)NCC(N)=O + ammonia, N -> NCC(N)=O + NC(=O)CNC(N)=O
Broken: C-N in NC(=O)CNC(=O)NCC(N)=O 374, N-H in ammonia, N 449
Formed: C-N in NCC(N)=O 352, N-H in NC(=O)CNC(N)=O 453
ΔH = 823 - 805 = 18 kJ/mol